Reaction enthalpies from bond strengths (computed, gas phase, 298.15 K, bond dissociation enthalpies in kcal/mol, ±0.6 kcal/mol)

CC(=O)OC(O)CC(=O)Cc1ccc(Cl)cc1 + Cl (hydrogen chloride) → O=C(Cc1ccc(Cl)cc1)CC(O)Cl + CC(=O)O (acetic acid); broken C-O in CC(=O)OC(O)CC(=O)Cc1ccc(Cl)cc1 92.6, Cl-H in Cl (hydrogen chloride) 103.0; formed C-Cl in O=C(Cc1ccc(Cl)cc1)CC(O)Cl 83.7, O-H in CC(=O)O (acetic acid) 109.3; ΔH 195.6 - 193.0 = 2.6 kcal/mol

COCC(C)c1cccc(NC(C)=O)n1 + O (water) → COO (methyl hydroperoxide) + CC(=O)Nc1cccc(C(C)C)n1; broken O-C in COCC(C)c1cccc(NC(C)=O)n1 86.8, O-H in O (water) 118.6; formed O-O in COO (methyl hydroperoxide) 44.1, C-H in CC(=O)Nc1cccc(C(C)C)n1 102.2; ΔH 205.4 - 146.3 = 59.1 kcal/mol

C#Cc1ccc(F)nn1 + O (water) → C#CO (hydroxyacetylene) + Fc1cccnn1; broken C-C in C#Cc1ccc(F)nn1 134.8, O-H in O (water) 118.6; formed C-O in C#CO (hydroxyacetylene) 122.4, C-H in Fc1cccnn1 110.1; ΔH 253.4 - 232.5 = 20.9 kcal/mol